# Computed enthalpies of homolysis (gas phase, 298.15 K, some bonds left out, ±2 kJ/mol)

## COC(=O)c1cccc(C#N)n1

| bond | radicals formed | enthalpy of homolysis (kJ/mol) |
| --- | --- | --- |
| C-O | [CH3] + N#Cc1cccc(C([O])=O)n1 | 373 |
| C-O | C[O] + N#Cc1cccc([C]=O)n1 | 425 |
| C-C | CO[C]=O + N#Cc1ccc[c]n1 | 420 |
| C-C | COC(=O)c1ccc[c]n1 + [C]#N | 525 |
| C-H | [CH2]OC(=O)c1cccc(C#N)n1 + [H] | 416 |
| C-H | COC(=O)c1[c]ccc(C#N)n1 + [H] | 484 |
| C-H | COC(=O)c1c[c]cc(C#N)n1 + [H] | 474 |
| C-H | COC(=O)c1cc[c]c(C#N)n1 + [H] | 481 |

## COc1ccc(N)nn1

| bond | radicals formed | enthalpy of homolysis (kJ/mol) |
| --- | --- | --- |
| C-O | [CH3] + Nc1ccc([O])nn1 | 285 |
| C-O | C[O] + Nc1cc[c]nn1 | 436 |
| C-N | COc1cc[c]nn1 + [NH2] | 439 |
| C-H | [CH2]Oc1ccc(N)nn1 + [H] | 413 |
| C-H | COc1[c]cc(N)nn1 + [H] | 472 |
| C-H | COc1c[c]c(N)nn1 + [H] | 464 |
| N-H | COc1ccc([NH])nn1 + [H] | 390 |

## CS(=O)C1C=CC=C1

| bond | radicals formed | enthalpy of homolysis (kJ/mol) |
| --- | --- | --- |
| C-S | [CH3] + O=[S]C1C=CC=C1 | 228 |
| C-S | C[S]=O + [CH]1C=CC=C1 | 152 |
| C-H | [CH2]S(=O)C1C=CC=C1 + [H] | 423 |
| C-H | CS(=O)[C]1C=CC=C1 + [H] | 347 |
| C-H | CS(=O)C1[C]=CC=C1 + [H] | 488 |
| C-H | CS(=O)C1C=[C]C=C1 + [H] | 484 |

## OCC1CCCC(C(F)(F)F)C1

| bond | radicals formed | enthalpy of homolysis (kJ/mol) |
| --- | --- | --- |
| C-O | [OH] + [CH2]C1CCCC(C(F)(F)F)C1 | 396 |
| C-C | [CH2]O + FC(F)(F)C1C[CH]CCC1 | 360 |
| C-C | OCC1C[CH]CCC1 + F[C](F)F | 423 |
| C-F | OCC1CCCC([C](F)F)C1 + [F] | 535 |
| O-H | [O]CC1CCCC(C(F)(F)F)C1 + [H] | 438 |
| C-H | O[CH]C1CCCC(C(F)(F)F)C1 + [H] | 398 |
| C-H | OC[C]1CCCC(C(F)(F)F)C1 + [H] | 410 |
| C-H | OCC1[CH]CCC(C(F)(F)F)C1 + [H] | 417 |
| C-H | OCC1C[CH]CC(C(F)(F)F)C1 + [H] | 415 |
| C-H | OCC1CC[CH]C(C(F)(F)F)C1 + [H] | 419 |
| C-H | OCC1CCC[C](C(F)(F)F)C1 + [H] | 417 |
| C-H | OCC1[CH]C(C(F)(F)F)CCC1 + [H] | 419 |

## O=C(Br)Cc1ccco1

| bond | radicals formed | enthalpy of homolysis (kJ/mol) |
| --- | --- | --- |
| C-Br | O=[C]Cc1ccco1 + [Br] | 291 |
| C-C | [CH2]C(=O)Br + [c]1ccco1 | 443 |
| C-H | O=C(Br)[CH]c1ccco1 + [H] | 326 |
| C-H | O=C(Br)Cc1[c]cco1 + [H] | 503 |
| C-H | O=C(Br)Cc1c[c]co1 + [H] | 503 |
| C-H | O=C(Br)Cc1cc[c]o1 + [H] | 503 |

## CS(=O)C(=O)CC(=O)CN

| bond | radicals formed | enthalpy of homolysis (kJ/mol) |
| --- | --- | --- |
| C-S | [CH3] + NCC(=O)CC(=O)[S]=O | 233 |
| C-S | C[S]=O + NCC(=O)C[C]=O | 205 |
| C-C | [CH2]C(=O)S(C)=O + NC[C]=O | 331 |
| C-C | CS(=O)C(=O)C[C]=O + [CH2]N | 341 |
| C-N | [CH2]C(=O)CC(=O)S(C)=O + [NH2] | 346 |
| C-H | [CH2]S(=O)C(=O)CC(=O)CN + [H] | 424 |
| C-H | CS(=O)C(=O)[CH]C(=O)CN + [H] | 402 |
| C-H | CS(=O)C(=O)CC(=O)[CH]N + [H] | 327 |
| N-H | CS(=O)C(=O)CC(=O)C[NH] + [H] | 426 |

## C#CCCC(C)Cl

| bond | radicals formed | enthalpy of homolysis (kJ/mol) |
| --- | --- | --- |
| C-C | [C]#C + [CH2]CC(C)Cl | 526 |
| C-C | C#C[CH2] + [CH2]C(C)Cl | 331 |
| C-C | C#CC[CH2] + C[CH]Cl | 375 |
| C-C | C#CCC[CH]Cl + [CH3] | 374 |
| C-Cl | C#CCC[CH]C + [Cl] | 360 |
| C-H | [C]#CCCC(C)Cl + [H] | 557 |
| C-H | C#C[CH]CC(C)Cl + [H] | 377 |
| C-H | C#CC[CH]C(C)Cl + [H] | 417 |
| C-H | C#CCC[C](C)Cl + [H] | 405 |
| C-H | C#CCCC([CH2])Cl + [H] | 426 |

## COC(=O)CC1CCCCCC1

| bond | radicals formed | enthalpy of homolysis (kJ/mol) |
| --- | --- | --- |
| C-O | [CH3] + [O]C(=O)CC1CCCCCC1 | 364 |
| C-O | C[O] + O=[C]CC1CCCCCC1 | 419 |
| C-C | CO[C]=O + [CH2]C1CCCCCC1 | 394 |
| C-C | [CH2]C(=O)OC + [CH]1CCCCCC1 | 345 |
| C-H | [CH2]OC(=O)CC1CCCCCC1 + [H] | 414 |
| C-H | COC(=O)[CH]C1CCCCCC1 + [H] | 394 |
| C-H | COC(=O)C[C]1CCCCCC1 + [H] | 393 |
| C-H | COC(=O)CC1[CH]CCCCC1 + [H] | 402 |
| C-H | COC(=O)CC1C[CH]CCCC1 + [H] | 400 |
| C-H | COC(=O)CC1CC[CH]CCC1 + [H] | 402 |